Computed isomers (isolated molecules, 298.15 K):

C10H14O (±0.2 kcal/mol):

isomer,enthalpy above the lowest of these (kcal/mol)
C=CC[C@@H]1C=C[C@H](CO)C=C1,0.0
C=CC[C@@H]1C=C[C@@H](CO)C=C1,1.3

C8H19N3 (±0.5 kcal/mol):

isomer,enthalpy above the lowest of these (kcal/mol)
CCN1CCN(N(C)C)CC1,27.4
CC(C)N1CCN(CN)CC1,0.0
CN(C)[C@H]1CCN(N(C)C)C1,33.9
CN(C)[C@H]1CCCN(CN)C1,4.2
CC(C)(C)N1CCN(N)CC1,15.3
CC[C@]1(NN)CCCCCN1,9.8

C5H8F3OP (±0.2 kcal/mol):

isomer,enthalpy above the lowest of these (kcal/mol)
CP(C)/C=C\OC(F)(F)F,1.5
CP(C)/C=C/OC(F)(F)F,0.0